# Enthalpies of homolysis of CC(CC#N)=[N+]=[N-], calculated (isolated molecules, 298.15 K, some bonds left out, ±0.4 kcal/mol)

bond: radicals formed, enthalpy of homolysis (kcal/mol)
C-H: CC([CH]C#N)=[N+]=[N-] + [H], 74.3
C-H: [CH2]C(CC#N)=[N+]=[N-] + [H], 74.7
C-C: [CH3] + N#CC[C]=[N+]=[N-], 87.0
C-C: [CH2]C(C)=[N+]=[N-] + [C]#N, 89.1